Computed conformers (gas phase, atoms numbered as in the SMILES, hydrogens last, from a machine-learned potential, ±0.004 eV)

CS(=O)(=O)C[C@@H](CO)C(=O)NCCN:

conformer  shape                                                                                                                                                        ΔE (eV)
1          C1-S2-C5-C6 -179°; S2-C5-C6-C7 164°; C5-C6-C7-O8 53°; C6-C7-O8-H23 50°; C5-C6-C9-O10 -64°; hydrogen bond O8-H···O10 1.97 Å; hydrogen bond N14-H···O4 2.19 Å  0.000
2          C1-S2-C5-C6 179°; S2-C5-C6-C7 133°; C5-C6-C7-O8 57°; C6-C7-O8-H23 66°; C5-C6-C9-O10 -112°; hydrogen bond O8-H···O10 2.06 Å; hydrogen bond N11-H···O3 2.00 Å  0.098
3          C1-S2-C5-C6 -180°; S2-C5-C6-C7 164°; C5-C6-C7-O8 -60°; C6-C7-O8-H23 179°; C5-C6-C9-O10 -58°; hydrogen bond N14-H···O4 2.20 Å                                 0.139
4          C1-S2-C5-C6 168°; S2-C5-C6-C7 50°; C5-C6-C7-O8 51°; C6-C7-O8-H23 -85°; C5-C6-C9-O10 82°; hydrogen bond O8-H···O4 2.03 Å; hydrogen bond N11-H···O8 2.02 Å     0.195
5          C1-S2-C5-C6 -75°; S2-C5-C6-C7 135°; C5-C6-C7-O8 -60°; C6-C7-O8-H23 -91°; C5-C6-C9-O10 -105°; hydrogen bond N11-H···O4 2.09 Å                                 0.257

CS(=O)(=O)CCC(=O)NCS(C)(=O)=O:

conformer  shape                                                                                                                          ΔE (eV)
1          C1-S2-C5-C6 152°; S2-C5-C6-C7 -100°; C5-C6-C7-O8 -100°; C6-C7-N9-C10 -161°; C7-N9-C10-S11 71°; hydrogen bond N9-H···O4 1.88 Å  0.000
2          C1-S2-C5-C6 167°; S2-C5-C6-C7 -83°; C5-C6-C7-O8 -35°; C6-C7-N9-C10 -179°; C7-N9-C10-S11 111°                                   0.060
3          C1-S2-C5-C6 -105°; S2-C5-C6-C7 67°; C5-C6-C7-O8 29°; C6-C7-N9-C10 -178°; C7-N9-C10-S11 100°                                    0.121
4          C1-S2-C5-C6 -158°; S2-C5-C6-C7 -65°; C5-C6-C7-O8 -83°; C6-C7-N9-C10 -169°; C7-N9-C10-S11 -104°                                 0.153

CS(=O)(=O)CNC(=O)[C@@H](C=O)CC(N)=O:

conformer  shape                                                                                                                        ΔE (eV)
1          C1-S2-C5-N6 -66°; S2-C5-N6-C7 99°; C5-N6-C7-O8 -3°; N6-C7-C9-C10 163°; C7-C9-C10-O11 139°; hydrogen bond N6-H···O15 1.96 Å   0.000
2          C1-S2-C5-N6 89°; S2-C5-N6-C7 -79°; C5-N6-C7-O8 -13°; N6-C7-C9-C10 173°; C7-C9-C10-O11 131°; hydrogen bond N14-H···O4 2.10 Å  0.050
3          C1-S2-C5-N6 67°; S2-C5-N6-C7 94°; C5-N6-C7-O8 15°; N6-C7-C9-C10 -168°; C7-C9-C10-O11 143°; hydrogen bond N6-H···O15 1.82 Å   0.096
4          C1-S2-C5-N6 -166°; S2-C5-N6-C7 99°; C5-N6-C7-O8 8°; N6-C7-C9-C10 163°; C7-C9-C10-O11 138°; hydrogen bond N6-H···O15 1.97 Å   0.127
5          C1-S2-C5-N6 -148°; S2-C5-N6-C7 90°; C5-N6-C7-O8 11°; N6-C7-C9-C10 169°; C7-C9-C10-O11 137°; hydrogen bond N6-H···O15 1.93 Å  0.131

CS[C@@H](CC(C)(C)C)C(=O)NCC(=O)O:

conformer  shape                                                                                           ΔE (eV)
1          C1-S2-C3-C4 -56°; S2-C3-C4-C5 -157°; C3-C4-C5-C6 -56°; S2-C3-C9-O10 -90°; C3-C9-N11-C12 -170°   0.000
2          C1-S2-C3-C4 -65°; S2-C3-C4-C5 -136°; C3-C4-C5-C6 -55°; S2-C3-C9-O10 -131°; C3-C9-N11-C12 -174°  0.001
3          C1-S2-C3-C4 171°; S2-C3-C4-C5 -103°; C3-C4-C5-C6 56°; S2-C3-C9-O10 152°; C3-C9-N11-C12 -178°    0.033
4          C1-S2-C3-C4 173°; S2-C3-C4-C5 -107°; C3-C4-C5-C6 177°; S2-C3-C9-O10 152°; C3-C9-N11-C12 -164°   0.038
5          C1-S2-C3-C4 175°; S2-C3-C4-C5 -175°; C3-C4-C5-C6 166°; S2-C3-C9-O10 133°; C3-C9-N11-C12 -179°   0.053

CS[C@@H](CC(C)=O)C(=O)NCS(C)(=O)=O:

conformer  shape                                                                                          ΔE (eV)
1          C1-S2-C3-C4 -69°; S2-C3-C4-C5 -174°; C3-C4-C5-C6 -169°; S2-C3-C8-O9 -103°; C3-C8-N10-C11 175°  0.000
2          C1-S2-C3-C4 -70°; S2-C3-C4-C5 -76°; C3-C4-C5-C6 161°; S2-C3-C8-O9 -147°; C3-C8-N10-C11 -179°   0.065
3          C1-S2-C3-C4 172°; S2-C3-C4-C5 -179°; C3-C4-C5-C6 61°; S2-C3-C8-O9 153°; C3-C8-N10-C11 -172°    0.091
4          C1-S2-C3-C4 -55°; S2-C3-C4-C5 -50°; C3-C4-C5-C6 -59°; S2-C3-C8-O9 -159°; C3-C8-N10-C11 -175°   0.102
5          C1-S2-C3-C4 81°; S2-C3-C4-C5 -166°; C3-C4-C5-C6 -139°; S2-C3-C8-O9 -141°; C3-C8-N10-C11 -174°  0.250

CS[C@@H](CC(C)C)C(=O)NCS(C)(=O)=O:

conformer  shape                                                                                          ΔE (eV)
1          C1-S2-C3-C4 171°; S2-C3-C4-C5 -99°; C3-C4-C5-C6 -175°; S2-C3-C8-O9 154°; C3-C8-N10-C11 178°    0.000
2          C1-S2-C3-C4 162°; S2-C3-C4-C5 74°; C3-C4-C5-C6 165°; S2-C3-C8-O9 159°; C3-C8-N10-C11 -174°     0.026
3          C1-S2-C3-C4 176°; S2-C3-C4-C5 179°; C3-C4-C5-C6 -177°; S2-C3-C8-O9 141°; C3-C8-N10-C11 -165°   0.050
4          C1-S2-C3-C4 -175°; S2-C3-C4-C5 -175°; C3-C4-C5-C6 -170°; S2-C3-C8-O9 -56°; C3-C8-N10-C11 172°  0.066
5          C1-S2-C3-C4 171°; S2-C3-C4-C5 -99°; C3-C4-C5-C6 -68°; S2-C3-C8-O9 152°; C3-C8-N10-C11 -176°    0.079